Geometry, calculated (isolated molecules, Å, at the energy minimum):

**C1CC[C@H]2[C@@H](C1)C[C@H]1CNC[C@H]12, C11H19N**

31
C1CC[C@H]2[C@@H](C1)C[C@H]1CNC[C@H]12
H 1.7453 -1.4989 2.6199
C -0.5097 0.8450 2.5418
H -0.7786 1.6797 3.1868
H -1.4358 0.3727 2.2010
H 0.1446 -1.7241 1.9322
H 1.4135 1.4719 -1.1362
C -1.2386 -0.2858 -2.4913
C 0.8755 -0.9737 2.2300
H 1.7457 -0.8865 -0.8821
H 0.0565 -2.4387 -0.1185
H -2.0950 0.0437 -1.8967
C -0.1271 0.7566 -2.4366
C 0.8688 -0.4578 -0.3885
H 0.9981 0.3249 3.7897
N 0.2610 -0.1547 3.2853
H 0.0921 -1.9709 -2.5696
C 0.3447 1.2420 1.3316
C -0.2699 -1.4726 -0.5073
C 1.2070 -0.0295 1.0558
H -1.1202 -1.1639 0.1089
H -1.5236 -2.3762 -2.0131
H -0.4808 2.6313 -0.1636
H -1.3782 1.1326 0.0210
C -0.3732 1.5617 0.0165
H 0.9952 2.0721 1.6131
H 0.6537 0.4646 -3.1451
H 2.2650 0.2353 1.0953
C 0.4940 0.8830 -1.0494
C -0.7398 -1.6199 -1.9504
H -1.5934 -0.3952 -3.5169
H -0.4969 1.7313 -2.7635

Rotational constants (GHz): 1.887, 0.696, 0.609

**N#Cc1ccc(C=C=Cc2ccccc2)cc1, C16H11N**

28
N#Cc1ccc(C=C=Cc2ccccc2)cc1
H -0.4069 -1.6097 0.2840
C -2.6567 3.4099 -2.1495
H 0.2183 -3.8925 -0.4330
C 0.6032 -1.9678 0.4299
C 1.5495 -1.1265 1.0258
H -0.7341 3.0321 -3.0302
H -3.0327 3.9513 -3.0057
C -3.4600 3.2252 -1.0315
H 3.5908 -0.9522 1.6654
C -1.1923 1.2772 1.2449
N 2.9073 -6.0957 -0.5409
H 4.2179 -3.2341 0.9494
C 0.9495 -3.2443 0.0272
C 2.2574 -3.7034 0.2150
C -1.6778 2.0102 0.0649
H 2.0092 0.8295 1.8845
H -4.4651 3.6220 -1.0139
C 3.2096 -2.8744 0.8066
H -3.6000 2.3858 0.9395
C -2.9730 2.5286 0.0691
C 2.8522 -1.5954 1.2066
C 1.2065 0.2352 1.4601
C -0.8761 2.1987 -1.0652
C 0.0081 0.7632 1.3676
H 0.1288 1.7977 -1.0759
C 2.6178 -5.0264 -0.2021
H -1.8888 1.1630 2.0696
C -1.3627 2.8930 -2.1621

Rotational constants (GHz): 1.269, 0.171, 0.162

**C=CO[C@H](/C=C\CCl)[C@@H]1CO1, C8H11ClO2**

22
C=CO[C@H](/C=C\CCl)[C@@H]1CO1
Cl 1.3151 2.0117 -2.5810
C 1.2859 -0.5235 2.4901
H 1.9036 0.7479 -0.6755
O -1.5832 -0.4097 0.9885
H -3.1433 2.0593 -0.6595
C 0.5914 -1.1526 1.3737
H 0.5681 -0.9596 -2.8763
H 0.0784 0.7075 0.4944
H 1.5570 -1.1149 3.3537
C 1.7334 0.4886 -1.7132
C 0.6454 -0.5111 -1.8943
C -0.2325 -0.8597 -0.9532
H 1.1592 0.5391 2.6538
H -3.4411 0.3392 1.0011
H 0.3437 -2.2066 1.4304
C -2.3054 1.4269 -0.4136
H -1.3781 1.5865 -0.9409
H 2.6670 0.1452 -2.1473
O 1.9846 -0.8674 1.2833
C -2.4901 0.4841 0.5100
H -0.9899 -1.6017 -1.1773
C -0.2693 -0.3290 0.4529

Rotational constants (GHz): 1.075, 0.687, 0.492

**CO[C@]12C[C@H](CNc3nn[nH]n3)C[C@H]1CC[C@@H]2N, C11H20N6O**

38
CO[C@]12C[C@H](CNc3nn[nH]n3)C[C@H]1CC[C@@H]2N
C -0.6781 1.3068 -0.7675
C 0.9422 -0.2623 2.3000
H -1.6508 -0.1827 1.6138
C -0.8848 0.1198 -2.8678
N 3.1349 -1.8487 1.4391
C 0.2742 1.3638 0.4302
H 0.3504 0.3137 3.0134
H 0.9998 -0.6552 0.2072
H -4.4843 1.3927 0.0345
C -1.0728 -0.5777 0.7747
H -1.8016 0.6049 -3.2114
C -1.2287 -0.8755 -1.7681
N 5.0587 -1.1665 0.9776
C 0.0084 1.1108 -2.1323
H -1.1685 -1.6648 0.7871
C -3.4896 1.1133 0.3714
H 1.2409 1.8005 0.1739
N 4.5051 -0.0802 1.5127
H -3.1445 -1.3872 -2.1360
N 2.3259 0.1735 2.4378
C 0.3705 -0.0916 0.9029
H 0.9979 0.6678 -1.9873
H -3.5784 0.5968 1.3290
C 3.2937 -0.5499 1.8000
H -0.1620 1.9643 1.2360
H -1.3207 2.1854 -0.8163
H 2.4784 1.1667 2.3826
C -1.5481 0.0303 -0.5483
H 0.8960 -1.3081 2.5998
H -0.4102 -0.3586 -3.7219
H 0.1482 2.0533 -2.6596
H -2.2851 -2.5909 -1.4745
H -2.9016 2.0234 0.5176
O -2.9454 0.2819 -0.6275
N -2.2393 -1.8401 -2.1513
H 6.0039 -1.1813 0.6371
N 4.2824 -2.2185 0.9183
H -0.3168 -1.4299 -1.5270

Rotational constants (GHz): 0.814, 0.223, 0.207

**CC(C)(C)c1cc2[nH]ccc2cc1B(O)O, C12H16BNO2**

32
CC(C)(C)c1cc2[nH]ccc2cc1B(O)O
C 0.0668 0.8484 -1.2056
C 1.5038 -1.0392 -1.8288
H -1.8581 2.5634 -0.3085
H -0.4823 -0.0110 2.8686
H -1.1382 1.5932 3.0895
H 2.5316 -0.3056 -4.8830
H 2.1331 -1.7864 2.0914
C -1.1152 0.9898 1.0176
H 1.0027 1.3935 -3.8587
C 1.2517 -1.6112 -0.5774
H -2.9430 0.3676 0.0361
O -0.9599 -2.3656 2.0380
H 0.4891 1.3996 2.4284
H -0.8594 -2.9146 2.8196
C 2.1196 -0.4089 -3.8944
H -0.3815 2.9971 0.5693
N 1.2836 0.5594 -3.3811
C -2.4899 0.3085 1.0266
B 0.2402 -1.8433 1.6540
C 0.8938 0.1917 -2.1168
C 2.2823 -1.4059 -2.9754
H 2.8809 -2.2904 -3.1038
C -1.3271 2.4576 0.6370
H 1.7091 -2.5628 -0.3293
O 1.3295 -2.2012 2.4062
C -0.1925 0.2679 0.0290
H -0.3571 1.8053 -1.4707
H -3.1505 0.8138 1.7343
C 0.4071 -0.9926 0.3445
C -0.5190 0.9834 2.4300
H -2.4150 -0.7377 1.3096
H -1.9363 2.9364 1.4037

Rotational constants (GHz): 0.794, 0.411, 0.301